Calculated positions (Å), relaxed molecules. Atoms in the order of the SMILES, hydrogens last

atom x y z
C1 0.583 -0.859 1.955
C2 -0.608 -1.267 1.107
S3 -1.776 0.071 0.761
C4 -0.788 1.063 -0.332
O5 -0.592 0.367 -1.582
C6 0.498 0.739 -2.261
F7 0.534 2.056 -2.497
F8 1.633 0.442 -1.609
F9 0.511 0.104 -3.417
H10 0.256 -0.420 2.897
H11 1.201 -1.730 2.175
H12 1.214 -0.135 1.441
H13 -1.210 -2.015 1.621
H14 -0.298 -1.696 0.156
H15 -1.337 1.984 -0.517
H16 0.180 1.293 0.107

SMILES: CCSCOC(F)(F)F


atom x y z
C1 -1.373 3.505 -0.335
C2 -0.295 2.535 -0.495
C3 0.581 1.709 -0.625
C4 1.640 0.781 -0.819
C5 1.752 -0.484 -0.358
N6 0.939 -1.228 0.466
C7 1.187 -2.655 0.549
C8 -0.343 -0.757 0.901
C9 -1.488 -1.122 -0.028
F10 -1.757 -2.439 0.011
F11 -2.605 -0.483 0.342
F12 -1.238 -0.812 -1.297
H13 -2.280 3.014 0.014
H14 -1.103 4.274 0.388
H15 -1.598 3.993 -1.282
H16 2.474 1.129 -1.412
H17 2.647 -1.022 -0.638
H18 2.260 -2.833 0.537
H19 0.786 -3.034 1.486
H20 0.728 -3.214 -0.271
H21 -0.585 -1.187 1.874
H22 -0.332 0.325 0.987

SMILES: CC#C/C=C\N(C)CC(F)(F)F